**Computed vibrations (isolated molecules, harmonic)**

**CC(=O)C/C=C/N(C)Cc1ccc(C)cc1, C14H19NO**

Frequencies (harmonic, cm-1): 10, 23, 29, 39, 56, 60, 96, 113, 139, 175, 211, 256, 271, 291, 328, 354, 370, 387, 416, 422, 465, 480, 516, 537, 596, 629, 652, 724, 759, 786, 818, 826, 851, 857, 864, 902, 959, 969, 972, 991, 997, 1016, 1038, 1046, 1065, 1086, 1088, 1133, 1152, 1165, 1203, 1205, 1223, 1239, 1247, 1263, 1302, 1324, 1328, 1344, 1367, 1383, 1393, 1403, 1417, 1444, 1455, 1469, 1481, 1486, 1487, 1494, 1496, 1502, 1517, 1554, 1623, 1663, 1700, 1767, 2983, 3038, 3041, 3046, 3055, 3084, 3098, 3104, 3112, 3121, 3128, 3128, 3150, 3160, 3160, 3169, 3179, 3186, 3190
Zero-point energy: 789 kJ/mol
Entropy at 298.15 K (vibrations below 60 cm^-1 counted as 60): 560.6 J/(mol K)
Rotational constants (GHz): 0.660, 0.376, 0.274

**CC(=O)CCN(C)/C=C\B(O)O, C7H14BNO3**

Frequencies (harmonic, cm-1): 35, 68, 78, 93, 113, 125, 136, 183, 194, 251, 289, 292, 368, 390, 425, 440, 500, 523, 577, 606, 643, 719, 744, 755, 767, 774, 862, 909, 935, 974, 977, 1036, 1047, 1076, 1080, 1092, 1159, 1162, 1196, 1245, 1273, 1302, 1317, 1348, 1392, 1399, 1407, 1435, 1459, 1468, 1478, 1480, 1488, 1495, 1501, 1534, 1666, 1762, 3022, 3026, 3041, 3052, 3083, 3086, 3105, 3109, 3114, 3119, 3153, 3165, 3764, 3851
Zero-point energy: 573 kJ/mol
Entropy at 298.15 K (vibrations below 60 cm^-1 counted as 60): 484.7 J/(mol K)
Rotational constants (GHz): 1.535, 0.588, 0.498

**CC(=O)CCN(C)/C=C/[C@@H]1CO1, C9H15NO2**

Frequencies (harmonic, cm-1): 38, 47, 62, 76, 110, 122, 125, 163, 197, 213, 290, 325, 338, 378, 449, 459, 470, 507, 572, 612, 765, 789, 794, 820, 865, 901, 956, 966, 968, 1006, 1036, 1087, 1096, 1117, 1152, 1154, 1161, 1183, 1198, 1216, 1236, 1278, 1283, 1326, 1353, 1384, 1390, 1402, 1416, 1453, 1456, 1469, 1474, 1486, 1496, 1508, 1528, 1534, 1709, 1775, 2993, 3014, 3031, 3043, 3084, 3094, 3099, 3113, 3116, 3125, 3140, 3154, 3163, 3184, 3191
Zero-point energy: 606 kJ/mol
Entropy at 298.15 K (vibrations below 60 cm^-1 counted as 60): 492.1 J/(mol K)
Rotational constants (GHz): 1.563, 0.422, 0.361